Computed forces (±0.009 eV/Å), one bond to hydrogen stretched or pressed. Atoms in the order of the SMILES, hydrogens last

| molecule | bond | relaxed length (Å) | length (Å) | force on H, away from its neighbour (eV/Å) | energy above the relaxed shape (eV) |
| --- | --- | --- | --- | --- | --- |
| CS/C=C/C=C\C=C\S(C)(=O)=O | C1–H14 | 1.087 | 0.956 | 6.476 | 0.372 |
| C=CCC(=C=O)B(O)O | C1–H10 | 1.083 | 1.300 | -4.141 | 0.549 |
| Nc1ccc(CO[N+](=O)[O-])cc1 | C12–H20 | 1.082 | 1.189 | -2.759 | 0.165 |